**Vibrations (calculated, isolated molecules, harmonic)**

**C=CC[C@@H]1CC[C@@H](B(O)O)CC1, C9H17BO2**

Vibrational wavenumbers, cm⁻¹: 26, 49, 68, 89, 130, 174, 216, 234, 267, 333, 359, 404, 425, 446, 465, 477, 536, 548, 586, 652, 658, 785, 801, 837, 886, 911, 929, 933, 936, 989, 994, 1020, 1026, 1036, 1050, 1066, 1078, 1093, 1126, 1160, 1162, 1218, 1238, 1252, 1284, 1298, 1305, 1318, 1326, 1347, 1360, 1369, 1375, 1392, 1399, 1408, 1432, 1458, 1482, 1488, 1492, 1495, 1505, 1693, 2977, 2984, 2990, 3004, 3008, 3011, 3014, 3038, 3057, 3063, 3077, 3088, 3133, 3143, 3233, 3855, 3881
Zero-point energy: 6.971 eV
Entropy at 298.15 K (vibrations below 60 cm^-1 counted as 60): 466.7 J/(mol K)
Rotational constants (GHz): 2.432, 0.389, 0.350

**CC[C@]1(N(C)c2ccoc2)CC[C@H](F)[C@H](Cl)[C@H](NC)[C@@]1(O)B(O)O, C15H25BClFN2O4**

Vibrational wavenumbers, cm⁻¹: 42, 61, 76, 83, 101, 107, 116, 130, 143, 152, 159, 177, 189, 200, 211, 221, 237, 242, 257, 263, 277, 278, 298, 309, 319, 330, 359, 373, 380, 394, 432, 441, 456, 460, 479, 503, 516, 542, 555, 590, 618, 622, 657, 708, 730, 737, 750, 760, 773, 788, 827, 848, 869, 877, 878, 890, 899, 933, 948, 981, 992, 1011, 1017, 1043, 1044, 1048, 1059, 1062, 1076, 1091, 1100, 1104, 1127, 1137, 1141, 1154, 1158, 1179, 1187, 1201, 1208, 1229, 1241, 1256, 1261, 1286, 1294, 1317, 1331, 1343, 1351, 1356, 1365, 1384, 1386, 1390, 1391, 1402, 1408, 1416, 1422, 1429, 1461, 1467, 1490, 1496, 1498, 1508, 1515, 1515, 1518, 1527, 1530, 1536, 1548, 1621, 2920, 2979, 2989, 3042, 3052, 3065, 3075, 3081, 3096, 3096, 3109, 3114, 3120, 3129, 3139, 3145, 3146, 3152, 3268, 3281, 3291, 3520, 3746, 3773, 3840
Zero-point energy: 11.180 eV
Entropy at 298.15 K (vibrations below 60 cm^-1 counted as 60): 666.6 J/(mol K)
Rotational constants (GHz): 0.410, 0.163, 0.150